## Computed geometry (gas phase, Å, at the energy minimum)

### C#C[C@H]1CN[C@@](NN)(C(=O)NCC(=O)O)O[C@H](F)C1, C10H15FN4O4

Rotational constants (GHz): 0.642, 0.233, 0.219

34
C#C[C@H]1CN[C@@](NN)(C(=O)NCC(=O)O)O[C@H](F)C1
C 1.7458 2.5957 -2.8292
C 2.2304 1.6146 -2.3229
C 2.7501 0.4130 -1.6637
C 2.6009 0.5604 -0.1338
N 1.2478 0.8378 0.3067
C 0.3921 -0.2734 0.4814
N 0.7223 -0.8714 1.7691
N -0.0576 -2.0877 2.0076
C -1.0649 0.2493 0.3297
O -1.2974 1.3259 -0.2001
N -2.0215 -0.5772 0.7959
C -3.3608 -0.0857 0.9178
C -3.5299 0.7843 2.1467
O -2.6920 0.9816 2.9833
O -4.7685 1.3067 2.1953
O 0.6075 -1.3585 -0.4273
C 0.6504 -0.9983 -1.7772
F 0.0733 -2.0364 -2.4639
C 2.0819 -0.8474 -2.2327
H 1.3303 3.4615 -3.2823
H 3.8187 0.3442 -1.8803
H 3.2436 1.3773 0.1919
H 2.9409 -0.3501 0.3577
H 0.7815 1.5706 -0.2144
H 0.4226 -0.1984 2.4677
H 0.3302 -2.7607 1.3544
H 0.2399 -2.4035 2.9236
H -1.6988 -1.3599 1.3615
H -3.6204 0.5089 0.0445
H -4.0632 -0.9148 0.9831
H -4.8106 1.8433 2.9965
H 0.0504 -0.1048 -1.9657
H 2.6211 -1.7348 -1.8998
H 2.1041 -0.8123 -3.3212

### C#C[C@H]1CN[C@@](NN)(C(=O)NCC(=O)O)O[C@@H](F)C1, C10H15FN4O4

Rotational constants (GHz): 0.439, 0.253, 0.215

34
C#C[C@H]1CN[C@@](NN)(C(=O)NCC(=O)O)O[C@@H](F)C1
C -2.5586 0.5955 4.1134
C -2.4446 0.6782 2.9164
C -2.2727 0.7646 1.4660
C -0.9254 1.4243 1.1322
N -0.8530 1.7501 -0.2915
C -0.2117 0.7607 -1.1149
N -0.4352 1.1518 -2.4706
N 0.0145 0.2396 -3.4553
C 1.3162 0.7052 -0.8639
O 1.9733 1.7301 -0.9190
N 1.8406 -0.4981 -0.5726
C 3.2342 -0.6194 -0.2463
C 3.4895 -1.9859 0.3263
O 2.6519 -2.8337 0.4861
O 4.7830 -2.1478 0.6397
O -0.7036 -0.5337 -0.7749
C -2.0904 -0.6451 -0.6246
F -2.4294 -1.8622 -1.1566
C -2.4549 -0.6246 0.8390
H -2.6701 0.5264 5.1669
H -3.0434 1.4285 1.0663
H -0.8567 2.3536 1.6934
H -0.1039 0.7806 1.4640
H -0.3672 2.6239 -0.4461
H -1.4130 1.3568 -2.6179
H 0.9857 0.4424 -3.6476
H -0.0592 -0.7153 -3.1183
H 1.2389 -1.2958 -0.4424
H 3.8725 -0.4782 -1.1203
H 3.5336 0.1384 0.4792
H 4.8733 -3.0395 0.9987
H -2.6061 0.1221 -1.2037
H -3.4906 -0.9417 0.9553
H -1.8176 -1.3520 1.3435

### C=C/C=C(/COC)C(=O)C=O, C8H10O3

Rotational constants (GHz): 1.717, 0.701, 0.561

21
C=C/C=C(/COC)C(=O)C=O
C 0.4941 -1.6094 3.6314
C 0.6479 -0.7058 2.6539
C -0.0128 -0.8706 1.3739
C 0.0345 -0.0450 0.3094
C -0.7693 -0.3157 -0.9250
O 0.0912 -0.1310 -2.0343
C -0.6303 -0.0618 -3.2461
C 0.8802 1.1696 0.2619
O 1.8886 1.3528 0.9158
C 0.4618 2.3229 -0.6451
O -0.6874 2.6403 -0.8241
H -0.1221 -2.4877 3.4889
H 0.9801 -1.4916 4.5882
H 1.2749 0.1606 2.7995
H -0.6439 -1.7506 1.2859
H -1.6104 0.3811 -0.9950
H -1.1640 -1.3366 -0.9059
H -1.1929 -0.9831 -3.4203
H 0.0930 0.0712 -4.0446
H -1.3246 0.7829 -3.2360
H 1.3114 2.9074 -1.0322